**Computed vibrations (isolated molecules, harmonic)**

CCOC(=S)Cc1cccs1, C8H10OS2:

Harmonic vibrations (cm^-1): 17, 28, 59, 92, 159, 172, 231, 256, 281, 332, 403, 482, 514, 572, 580, 662, 707, 715, 762, 775, 818, 844, 870, 892, 915, 969, 1056, 1070, 1097, 1126, 1142, 1184, 1206, 1243, 1277, 1299, 1317, 1354, 1397, 1406, 1433, 1473, 1479, 1495, 1504, 1522, 1578, 3054, 3058, 3062, 3109, 3136, 3142, 3143, 3211, 3227, 3254
Zero-point energy: 103.2 kcal/mol
Entropy at 298.15 K (vibrations below 60 cm^-1 counted as 60): 449.7 J/(mol K)
Rotational constants (GHz): 1.260, 0.563, 0.429

CN(C)CC(=S)OCC(F)(F)F, C6H10F3NOS:

Harmonic vibrations (cm^-1): 16, 41, 50, 83, 122, 143, 209, 227, 257, 272, 282, 355, 367, 398, 420, 455, 511, 542, 576, 631, 705, 801, 834, 875, 964, 980, 1074, 1074, 1084, 1126, 1161, 1187, 1198, 1210, 1238, 1285, 1313, 1320, 1328, 1363, 1390, 1448, 1450, 1464, 1479, 1486, 1491, 1500, 1510, 1525, 2964, 2976, 3058, 3077, 3077, 3079, 3125, 3127, 3130, 3140
Zero-point energy: 105.2 kcal/mol
Entropy at 298.15 K (vibrations below 60 cm^-1 counted as 60): 476.9 J/(mol K)
Rotational constants (GHz): 1.225, 0.471, 0.389

CN(C)CC(=S)OCC(F)F, C6H11F2NOS:

Harmonic vibrations (cm^-1): 21, 49, 52, 93, 130, 142, 223, 243, 260, 273, 289, 354, 412, 424, 452, 478, 551, 594, 673, 795, 833, 919, 961, 1071, 1074, 1075, 1126, 1128, 1135, 1158, 1175, 1187, 1237, 1259, 1312, 1319, 1345, 1363, 1386, 1406, 1449, 1461, 1465, 1479, 1486, 1494, 1500, 1510, 1525, 2968, 2977, 3055, 3072, 3076, 3077, 3110, 3123, 3126, 3130, 3134
Zero-point energy: 110.4 kcal/mol
Entropy at 298.15 K (vibrations below 60 cm^-1 counted as 60): 465.2 J/(mol K)
Rotational constants (GHz): 1.376, 0.549, 0.433

CN(C)CC(=S)OCP(C)C, C7H16NOPS:

Harmonic vibrations (cm^-1): 28, 40, 46, 67, 100, 159, 180, 193, 209, 227, 255, 260, 266, 269, 324, 336, 378, 414, 450, 538, 601, 683, 728, 773, 781, 808, 846, 877, 924, 940, 972, 978, 1042, 1067, 1071, 1122, 1172, 1206, 1227, 1248, 1262, 1309, 1315, 1316, 1332, 1360, 1403, 1444, 1465, 1466, 1469, 1476, 1481, 1484, 1486, 1492, 1504, 1506, 1518, 2944, 2951, 2982, 3030, 3036, 3047, 3057, 3077, 3079, 3101, 3122, 3124, 3125, 3126, 3126, 3130
Zero-point energy: 142.9 kcal/mol
Entropy at 298.15 K (vibrations below 60 cm^-1 counted as 60): 507.0 J/(mol K)
Rotational constants (GHz): 0.970, 0.532, 0.408

CN(C)CC(=S)OCc1ccccc1, C11H15NOS:

Harmonic vibrations (cm^-1): 12, 21, 48, 71, 109, 134, 190, 233, 262, 269, 278, 338, 358, 373, 410, 418, 451, 479, 542, 624, 628, 645, 710, 754, 783, 833, 837, 861, 924, 945, 989, 995, 1008, 1020, 1027, 1050, 1073, 1075, 1106, 1127, 1148, 1174, 1189, 1199, 1225, 1242, 1263, 1308, 1320, 1339, 1362, 1364, 1375, 1418, 1448, 1464, 1478, 1485, 1489, 1495, 1500, 1511, 1526, 1534, 1635, 1655, 2970, 2979, 3055, 3072, 3074, 3079, 3118, 3124, 3127, 3140, 3173, 3184, 3192, 3200, 3209
Zero-point energy: 152.8 kcal/mol
Entropy at 298.15 K (vibrations below 60 cm^-1 counted as 60): 493.5 J/(mol K)
Rotational constants (GHz): 0.893, 0.432, 0.377

CN(C)COC(=S)C[C@H]1CO1, C7H13NO2S:

Harmonic vibrations (cm^-1): 21, 48, 51, 67, 110, 158, 204, 222, 235, 246, 340, 342, 393, 407, 457, 516, 559, 638, 789, 832, 853, 879, 885, 929, 1000, 1041, 1070, 1079, 1113, 1117, 1125, 1158, 1182, 1189, 1206, 1231, 1236, 1286, 1314, 1344, 1360, 1365, 1417, 1446, 1447, 1471, 1481, 1490, 1501, 1504, 1514, 1532, 1535, 2990, 2995, 3058, 3078, 3085, 3087, 3116, 3128, 3130, 3137, 3144, 3152, 3214
Zero-point energy: 126.2 kcal/mol
Entropy at 298.15 K (vibrations below 60 cm^-1 counted as 60): 470.6 J/(mol K)
Rotational constants (GHz): 1.315, 0.530, 0.430